Calculated reaction energies (gas phase, 298.15 K, ±0.5 to 1 kcal/mol)

reaction: type | heat of reaction (kcal/mol) | Gibbs energy of reaction (kcal/mol)
- NC(Cc1ccccc1)C(=O)OC[N+](=O)[O-] + O[N+](=O)[O-] → NC(Cc1ccc([N+](=O)[O-])cc1)C(=O)OC[N+](=O)[O-] + O: nitration of the aromatic ring with nitric acid | -29.6 | -27.7
- NC(Cc1ccccc1)C(=O)OC[N+](=O)[O-] + ClCl → NC(Cc1cccc(Cl)c1)C(=O)OC[N+](=O)[O-] + Cl: chlorination of the aromatic ring | -29.4 | -28.6
- NC(Cc1ccccc1)C(=O)OC[N+](=O)[O-] + ClCl → NC(C(=O)OC[N+](=O)[O-])C(Cl)c1ccccc1 + Cl: chlorination of a saturated carbon | -27.6 | -26.8
- NC(Cc1ccccc1)C(=O)OC[N+](=O)[O-] + C → CCc1ccccc1 + NCC(=O)OC[N+](=O)[O-]: exchange of groups with methane | 5.8 | 2.1
- NC(Cc1ccccc1)C(=O)OC[N+](=O)[O-] + ClCl → NC(Cc1ccccc1Cl)C(=O)OC[N+](=O)[O-] + Cl: chlorination of the aromatic ring | -29.0 | -28.2
- NC(Cc1ccccc1)C(=O)OC[N+](=O)[O-] + O → NC(Cc1ccccc1)C(=O)O + O=[N+]([O-])CO: hydrolysis of the C(=O)-O bond | -0.5 | -2.0
- NC(Cc1ccccc1)C(=O)OC[N+](=O)[O-] + C → CC(N)Cc1ccccc1 + O=COC[N+](=O)[O-]: exchange of groups with methane | 9.5 | 6.7
- NC(Cc1ccccc1)C(=O)OC[N+](=O)[O-] + ClCl → NC(Cl)(Cc1ccccc1)C(=O)OC[N+](=O)[O-] + Cl: chlorination of a saturated carbon | -31.9 | -30.8
- CC(=O)CCC#N + ClCl → N#CCCC(=O)CCl + Cl: chlorination of a saturated carbon | -24.2 | -23.4
- CC(=O)CCC#N + [H][H] → CC(O)CCC#N: hydrogenation of the C=O bond | -14.7 | -5.1
- CC(=O)CCC#N + O → CC(=O)CCC(N)=O: addition of water to the C≡N bond | -18.9 | -6.8
- CC(=O)CCC#N + CN → CN=C(C)CCC#N + O: imine formation with methylamine | -1.2 | 0.1
- CC(=O)CCC#N + C#N → CC(O)(C#N)CCC#N: addition of hydrogen cyanide to the carbonyl group | -9.8 | 2.2
- CC(=O)CCC#N + NO → CC(CCC#N)=NO + O: oxime formation | -10.7 | -8.9
- CC(=O)CCC#N + CO → COC(C)(O)CCC#N: addition of methanol to the carbonyl group | -8.4 | 5.5
- CC(=O)CCC#N + C → C#N + CCCC(C)=O: exchange of groups with methane | 9.9 | 9.9
- O=C(CO)CO[N+](=O)[O-] + C#N → N#CC(O)(CO)CO[N+](=O)[O-]: addition of hydrogen cyanide to the carbonyl group | -10.8 | 0.2
- O=C(CO)CO[N+](=O)[O-] + CN → CN=C(CO)CO[N+](=O)[O-] + O: imine formation with methylamine | -1.9 | -0.8
- O=C(CO)CO[N+](=O)[O-] + NO → O=[N+]([O-])OCC(CO)=NO + O: oxime formation | -9.3 | -7.8
- O=C(CO)CO[N+](=O)[O-] + ClCl → O=C(CO[N+](=O)[O-])C(O)Cl + Cl: chlorination of a saturated carbon | -30.9 | -30.0
- O=C(CO)CO[N+](=O)[O-] + [H][H] → O=[N+]([O-])OCC(O)CO: hydrogenation of the C=O bond | -17.3 | -8.4
- O=C(CO)CO[N+](=O)[O-] + O → O=C(CO)CO + O[N+](=O)[O-]: hydrolysis of the nitrate | 1.3 | -0.1
- O=C(CO)CO[N+](=O)[O-] + O → O=[N+]([O-])OCC(O)(O)CO: hydration of the carbonyl group | -9.3 | 2.6
- O=C(CO)CO[N+](=O)[O-] + ClCl → O=C(CO)C(Cl)O[N+](=O)[O-] + Cl: chlorination of a saturated carbon | -25.5 | -25.5
- NS(=O)(=O)C1(C=O)CCC1 + C#N → N#CC(O)C1(S(N)(=O)=O)CCC1: addition of hydrogen cyanide to the carbonyl group | -16.5 | -4.0
- NS(=O)(=O)C1(C=O)CCC1 + CO → COC(O)C1(S(N)(=O)=O)CCC1: addition of methanol to the carbonyl group | -17.2 | -2.8
- NS(=O)(=O)C1(C=O)CCC1 + O → NS(=O)(=O)C1(C(O)O)CCC1: hydration of the carbonyl group | -11.3 | 1.6
- NS(=O)(=O)C1(C=O)CCC1 + OO → NS(=O)(=O)C1(C(=O)O)CCC1 + O: oxidation of the C(=O)-H group with hydrogen peroxide | -86.9 | -84.6
- NS(=O)(=O)C1(C=O)CCC1 + [H][H] → NS(=O)(=O)C1(CO)CCC1: hydrogenation of the C=O bond | -21.3 | -11.7
- NS(=O)(=O)C1(C=O)CCC1 + C → C=O + CC1(S(N)(=O)=O)CCC1: exchange of groups with methane | 7.5 | 6.7
- NS(=O)(=O)C1(C=O)CCC1 + ClCl → NS(=O)(=O)C1(C=O)CC(Cl)C1 + Cl: chlorination of a saturated carbon | -30.3 | -29.8
- NS(=O)(=O)C1(C=O)CCC1 + ClCl → NS(=O)(=O)C1(C=O)CCC1Cl + Cl: chlorination of a saturated carbon | -29.0 | -28.3